## Bond lengths and angles of COC/C=C\C=C/Cl (calculated, isolated molecules, atoms numbered as in the SMILES, hydrogens last)

bond	length (Å)
C1-O2	1.412
O2-C3	1.416
C3-C4	1.498
C4=C5	1.343
C5-C6	1.450
C6=C7	1.338
C7-Cl8	1.724
C1-H9	1.086
C1-H10	1.093
C1-H11	1.095
C3-H12	1.090
C3-H13	1.094
C4-H14	1.084
C5-H15	1.082
C6-H16	1.081
C7-H17	1.078

angle	value (degrees)
C1-O2-C3	112.0
O2-C3-C4	111.8
C3-C4-C5	127.2
C4-C5-C6	125.7
C5-C6-C7	125.4
C6-C7-Cl8	123.9